Heats of reaction, calculated (gas phase, 298.15 K, from a machine-learned potential, ±0.03 eV)

reaction	type	ΔH (eV)
C=CCc1cc(O)[nH]n1 + ClCl (chlorine) → C=CC(Cl)c1cc(O)[nH]n1 + Cl (hydrogen chloride)	chlorination of a saturated carbon	-1.233
C=CCc1cc(O)[nH]n1 + Br (hydrogen bromide) → CC(Br)Cc1cc(O)[nH]n1	addition of hydrogen bromide to the C=C bond	-0.865
C=CCc1cc(O)[nH]n1 + C=CC=C (1,3-butadiene) → Oc1cc(CC2CC=CCC2)n[nH]1	Diels-Alder reaction with 1,3-butadiene	-1.746
C=CCc1cc(O)[nH]n1 + Cl (hydrogen chloride) → Oc1cc(CCCCl)n[nH]1	addition of hydrogen chloride to the C=C bond	-0.691
C=CCc1cc[nH]n1 + ClCl (chlorine) → C=CCc1n[nH]cc1Cl + Cl (hydrogen chloride)	chlorination of the aromatic ring	-1.139
C=CCc1cc[nH]n1 + Br (hydrogen bromide) → BrCCCc1cc[nH]n1	addition of hydrogen bromide to the C=C bond	-0.788
C=CCc1cc[nH]n1 + BrBr (bromine) → BrCC(Br)Cc1cc[nH]n1	addition of bromine to the C=C bond	-1.311
C=CCc1cc[nH]n1 + ClCl (chlorine) → C=CCc1cc(Cl)[nH]n1 + Cl (hydrogen chloride)	chlorination of the aromatic ring	-1.148
C=Cc1cc(-c2ccc(Cl)cc2)[nH]n1 + O[N+](=O)[O-] (nitric acid) → C=Cc1cc(-c2ccc(Cl)cc2[N+](=O)[O-])[nH]n1 + O (water)	nitration of the aromatic ring with nitric acid	-1.062
C=Cc1cc(-c2ccc(Cl)cc2)[nH]n1 + O (water) → OCCc1cc(-c2ccc(Cl)cc2)[nH]n1	addition of water to the C=C bond	-0.365
C=Cc1cc(-c2ccc(Cl)cc2)[nH]n1 + ClCl (chlorine) → C=Cc1n[nH]c(-c2ccc(Cl)cc2)c1Cl + Cl (hydrogen chloride)	chlorination of the aromatic ring	-1.114
C=Cc1cc(-c2ccc(Cl)cc2)[nH]n1 + Br (hydrogen bromide) → CC(Br)c1cc(-c2ccc(Cl)cc2)[nH]n1	addition of hydrogen bromide to the C=C bond	-0.697
C=Cc1cc(-c2ccccc2)[nH]n1 + ClCl (chlorine) → C=Cc1cc(-c2cccc(Cl)c2)[nH]n1 + Cl (hydrogen chloride)	chlorination of the aromatic ring	-1.260
C=Cc1cc(-c2ccccc2)[nH]n1 + Br (hydrogen bromide) → BrCCc1cc(-c2ccccc2)[nH]n1	addition of hydrogen bromide to the C=C bond	-0.637
C=Cc1cc(-c2ccccc2)[nH]n1 + Cl (hydrogen chloride) → ClCCc1cc(-c2ccccc2)[nH]n1	addition of hydrogen chloride to the C=C bond	-0.542
C=Cc1cc(-c2ccccc2)[nH]n1 + C=CC=C (1,3-butadiene) → C1=CCC(c2cc(-c3ccccc3)[nH]n2)CC1	Diels-Alder reaction with 1,3-butadiene	-1.619
C=Cc1cc(Br)[nH]n1 + Br (hydrogen bromide) → BrCCc1cc(Br)[nH]n1	addition of hydrogen bromide to the C=C bond	-0.635
C=Cc1cc(Br)[nH]n1 + O (water) → OCCc1cc(Br)[nH]n1	addition of water to the C=C bond	-0.365
C=Cc1cc(Br)[nH]n1 + [H][H] (hydrogen) → CCc1cc(Br)[nH]n1	hydrogenation of the C=C bond	-1.217
C=Cc1cc(Br)[nH]n1 + Cl (hydrogen chloride) → ClCCc1cc(Br)[nH]n1	addition of hydrogen chloride to the C=C bond	-0.542
C=Cc1cc(C(=O)OC)n[nH]1 + ClCl (chlorine) → C=Cc1cc(C(=O)OCCl)n[nH]1 + Cl (hydrogen chloride)	chlorination of a saturated carbon	-1.223
C=Cc1cc(C(=O)OC)n[nH]1 + C=CC=C (1,3-butadiene) → COC(=O)c1cc(C2CC=CCC2)[nH]n1	Diels-Alder reaction with 1,3-butadiene	-1.634
C=Cc1cc(C(=O)OC)n[nH]1 + O (water) → C=Cc1cc(C(=O)O)n[nH]1 + CO (methanol)	hydrolysis of the C(=O)-O bond	0.184